Reaction enthalpies from bond strengths, calculated (gas phase, 298.15 K, bond dissociation enthalpies in kcal/mol, from a machine-learned potential, ±0.5 kcal/mol)

O=Cc1ccc(O)nn1 + CCl -> Cc1ccc(O)nn1 + O=CCl; broken C-C in O=Cc1ccc(O)nn1 96.4, C-Cl in CCl 83.6; formed C-C in Cc1ccc(O)nn1 102.3, C-Cl in O=CCl 82.9; ΔH 180.0 - 185.2 = -5.2 kcal/mol